Calculated heats of reaction (gas phase, 298.15 K, ±3 kJ/mol):

reaction: ΔH (kJ/mol); Gibbs energy of reaction (kJ/mol)
COC(O)C(=O)CC(C)(C)C + hydrogen cyanide, C#N -> COC(O)C(O)(C#N)CC(C)(C)C: -44.2; 5.0
COC(O)C(=O)CC(C)(C)C + chlorine, ClCl -> COC(O)C(=O)CC(C)(C)CCl + hydrogen chloride, Cl: -124.1; -120.5